Reaction thermochemistry, computed (isolated molecules, 298.15 K, machine-learned potential, ±3 kJ/mol)

reaction	type	ΔH (kJ/mol)	ΔG (kJ/mol)
C#CCC(=O)NC(Cl)CN + hydrogen chloride (Cl) = C#CCC(=O)NCCN + chlorine (ClCl)	reverse of the chlorination of a saturated carbon	128.4	125.5
C#CC(Cl)C(=O)NCCN + hydrogen chloride (Cl) = C#CCC(=O)NCCN + chlorine (ClCl)	reverse of the chlorination of a saturated carbon	92.5	90.0
propyne (C#CC) + CC(=O)NCCN = C#CCC(=O)NCCN + methane (C)	reverse of the exchange of groups with methane	-8.6	-1.0
carboxymethylacetylene (C#CCC(=O)O) + NCCN = C#CCC(=O)NCCN + water (O)	reverse of the hydrolysis of the C(=O)-N bond	-43.9	-38.3